# Reaction energies (calculated, isolated molecules, 298.15 K, from a machine-learned potential, ±0.02 eV)

| reaction | heat of reaction (eV) |
| --- | --- |
| N#CCC=C=O + C → C#N + CCC=C=O | 0.295 |
| N#CCC=C=O + ClCl → N#CC(Cl)C=C=O + Cl | -1.015 |
| N#CCC=C=O + O → NC(=O)CC=C=O | -0.812 |
| N#CCC=C=O + C → CC#N + CC=C=O | -0.047 |
| NCC=C=O + ClCl → NC(Cl)C=C=O + Cl | -1.496 |
| NCC=C=O + C → CC=C=O + CN | 0.220 |
| NCC=C=O + C → C=C=O + CCN | 0.066 |
| O=C=CC(=O)O + C → C=C=O + CC(=O)O | 0.203 |
| O=C=CC(=O)O + C → CC=C=O + O=CO | 0.599 |
| O=C=CC(=O)O + CO → COC(=O)C=C=O + O | -0.212 |
| O=C=CC(=O)O → C=C=O + O=C=O | -0.192 |
| O=C=CC(=O)O + CN → CNC(=O)C=C=O + O | -0.241 |
| O=C=CC(F)F + ClCl → O=C=CC(F)(F)Cl + Cl | -1.222 |
| O=C=CC(F)F + C → C=C=O + CC(F)F | -0.087 |
| O=C=CC(F)F + C → CC=C=O + FCF | 0.313 |
| O=C=CC1CC1 + ClCl → O=C=CC1(Cl)CC1 + Cl | -1.260 |
| O=C=CC1CC1 + [H][H] → CC(C)C=C=O | -1.637 |
| O=C=CC1CC1 + ClCl → O=C=CC1CC1Cl + Cl | -1.220 |
| O=C=CC1CC1 + [H][H] → CCCC=C=O | -1.561 |
| O=C=CC1CC1 + C → C=C=O + CC1CC1 | 0.070 |